Conformers, computed (isolated molecules, atoms numbered as in the SMILES, hydrogens last, ±0.1 kcal/mol)

CO[C@]1(NC(C)=O)C[C@@H]1C(C)(C)C

| conformer | shape | ΔE (kcal/mol) |
| --- | --- | --- |
| 1 | C1-O2-C3-N4 71°; O2-C3-N4-C5 -95°; C3-N4-C5-C6 177°; C8-C9-C10-C11 -19° | 0.00 |
| 2 | C1-O2-C3-N4 66°; O2-C3-N4-C5 64°; C3-N4-C5-C6 12°; C8-C9-C10-C11 97° | 0.41 |
| 3 | C1-O2-C3-N4 68°; O2-C3-N4-C5 81°; C3-N4-C5-C6 -179°; C8-C9-C10-C11 100° | 1.33 |
| 4 | C1-O2-C3-N4 70°; O2-C3-N4-C5 -93°; C3-N4-C5-C6 -16°; C8-C9-C10-C11 -141° | 2.02 |

COc1ccc([C@H](Cl)CC(=O)O)cc1

| conformer | shape | ΔE (kcal/mol) |
| --- | --- | --- |
| 1 | C1-O2-C3-C4 1°; C5-C6-C7-Cl8 -125°; C6-C7-C9-C10 -68°; C7-C9-C10-O11 -27°; C9-C10-O12-H23 177° | 0.00 |
| 2 | C1-O2-C3-C4 0°; C5-C6-C7-Cl8 -116°; C6-C7-C9-C10 -169°; C7-C9-C10-O11 34°; C9-C10-O12-H23 -178° | 0.39 |
| 3 | C1-O2-C3-C4 1°; C5-C6-C7-Cl8 -117°; C6-C7-C9-C10 -59°; C7-C9-C10-O11 131°; C9-C10-O12-H23 -180° | 0.82 |
| 4 | C1-O2-C3-C4 1°; C5-C6-C7-Cl8 -115°; C6-C7-C9-C10 -178°; C7-C9-C10-O11 -133°; C9-C10-O12-H23 180° | 0.91 |
| 5 | C1-O2-C3-C4 -180°; C5-C6-C7-Cl8 -118°; C6-C7-C9-C10 -178°; C7-C9-C10-O11 -133°; C9-C10-O12-H23 -180° | 1.01 |